Conformers (calculated, isolated molecules, atoms numbered as in the SMILES, hydrogens last, ±0.4 kJ/mol):

**CC(=O)CN(C(=O)O)[Si](C)(C)C**

conformer: shape, energy above the lowest (kJ/mol)
1: C1-C2-C4-N5 -163°; C2-C4-N5-C6 82°; C4-N5-C6-O7 2°; N5-C6-O8-H18 179°; C4-N5-Si9-C10 111°, 0.0
2: C1-C2-C4-N5 -169°; C2-C4-N5-C6 82°; C4-N5-C6-O7 -177°; N5-C6-O8-H18 -180°; C4-N5-Si9-C10 -8°, 2.5
3: C1-C2-C4-N5 34°; C2-C4-N5-C6 -97°; C4-N5-C6-O7 3°; N5-C6-O8-H18 -180°; C4-N5-Si9-C10 115°, 6.1

**CP(C)[C@@H]1C[C@@H]2c3nc[nH]c3N[C@@H]2S1**

1: C1-P2-C4-C5 -160°, 0.0
2: C1-P2-C4-C5 169°, 10.5
3: C1-P2-C4-C5 -178°, 10.7
4: C1-P2-C4-C5 168°, 14.9
5: C1-P2-C4-C5 -61°, 15.5

**CP(C)[C@@H]1C[C@@H]2c3nc[nH]c3N[C@H]2S1**

1: C1-P2-C4-C5 73°, 0.0
2: C1-P2-C4-C5 -72°, 2.4
3: C1-P2-C4-C5 54°, 5.2
4: C1-P2-C4-C5 -49°, 6.4

**CP(C)[C@@H]1C[C@H]2c3nc[nH]c3N[C@H]2S1**

1: C1-P2-C4-C5 -77°, 0.0
2: C1-P2-C4-C5 69°, 0.2
3: C1-P2-C4-C5 -62°, 4.7
4: C1-P2-C4-C5 67°, 6.4
5: C1-P2-C4-C5 -176°, 9.5

**CCOc1nc(F)cc([C@@H](C=O)CO/C=N/O)c1[Si](C)(C)C**

1: C1-C2-O3-C4 180°; C2-O3-C4-N5 0°; C8-C9-C10-C11 -38°; C9-C10-C11-O12 144°; C9-C10-C13-O14 -59°, 0.0
2: C1-C2-O3-C4 81°; C2-O3-C4-N5 2°; C8-C9-C10-C11 -53°; C9-C10-C11-O12 106°; C9-C10-C13-O14 166°, 0.4
3: C1-C2-O3-C4 -80°; C2-O3-C4-N5 -3°; C8-C9-C10-C11 -38°; C9-C10-C11-O12 144°; C9-C10-C13-O14 -59°, 1.9
4: C1-C2-O3-C4 80°; C2-O3-C4-N5 3°; C8-C9-C10-C11 -41°; C9-C10-C11-O12 -17°; C9-C10-C13-O14 -69°, 5.8
5: C1-C2-O3-C4 80°; C2-O3-C4-N5 3°; C8-C9-C10-C11 -56°; C9-C10-C11-O12 85°; C9-C10-C13-O14 125°, 6.6

**CCOc1nc(F)cc([C@@H](C=O)CO/C=N\O)c1[Si](C)(C)C**

1: C1-C2-O3-C4 81°; C2-O3-C4-N5 3°; C8-C9-C10-C11 -38°; C9-C10-C11-O12 112°; C9-C10-C13-O14 168°, 0.0
2: C1-C2-O3-C4 -81°; C2-O3-C4-N5 -3°; C8-C9-C10-C11 -51°; C9-C10-C11-O12 110°; C9-C10-C13-O14 167°, 1.7
3: C1-C2-O3-C4 81°; C2-O3-C4-N5 2°; C8-C9-C10-C11 -64°; C9-C10-C11-O12 121°; C9-C10-C13-O14 63°, 4.5